Effects of one substituent (computed, isolated molecules)

Length of the C-C bond

substituent	molecule	length of the C-C bond (Å)
H	CC(=O)SCO	1.504
mercapto	O=C(CS)SCO	1.510
fluoromethyl	O=C(CCF)SCO	1.513
dimethylamino	CN(C)CC(=O)SCO	1.516
4-cyanophenyl	N#Cc1ccc(CC(=O)SCO)cc1	1.517
4-nitrophenyl	O=C(Cc1ccc([N+](=O)[O-])cc1)SCO	1.517

Length of the C-S bond

substituent	molecule	length of the C-S bond (Å)
carboxy	O=C(O)CNS(=O)(=O)CCc1ccccc1	1.767
acetamido	CC(=O)NCNS(=O)(=O)CCc1ccccc1	1.769
nitro	O=[N+]([O-])CNS(=O)(=O)CCc1ccccc1	1.771
formyl	O=CCNS(=O)(=O)CCc1ccccc1	1.775
aminomethyl	NCCNS(=O)(=O)CCc1ccccc1	1.778
bromo	O=S(=O)(CCc1ccccc1)NCBr	1.779
chloro	O=S(=O)(CCc1ccccc1)NCCl	1.780
trifluoromethyl	O=S(=O)(CCc1ccccc1)NCC(F)(F)F	1.780
fluoro	O=S(=O)(CCc1ccccc1)NCF	1.780
methylsulfonyl	CS(=O)(=O)CNS(=O)(=O)CCc1ccccc1	1.781
cyano	N#CCNS(=O)(=O)CCc1ccccc1	1.781
acetyl	CC(=O)CNS(=O)(=O)CCc1ccccc1	1.781
carbamoyl	NC(=O)CNS(=O)(=O)CCc1ccccc1	1.781
hydroxymethyl	O=S(=O)(CCc1ccccc1)NCCO	1.782
hydroxy	O=S(=O)(CCc1ccccc1)NCO	1.782
methoxy	COCNS(=O)(=O)CCc1ccccc1	1.783
tert-butyl	CC(C)(C)CNS(=O)(=O)CCc1ccccc1	1.784
isopropyl	CC(C)CNS(=O)(=O)CCc1ccccc1	1.784
methyl	CCNS(=O)(=O)CCc1ccccc1	1.784
amino	NCNS(=O)(=O)CCc1ccccc1	1.786

Length of the N:O bond

substituent	molecule	length of the N:O bond (Å)
carboxy	O=C(O)c1cc(C2CC2)on1	1.381
formyl	O=Cc1cc(C2CC2)on1	1.383
acetyl	CC(=O)c1cc(C2CC2)on1	1.383
carbamoyl	NC(=O)c1cc(C2CC2)on1	1.383
trifluoromethyl	FC(F)(F)c1cc(C2CC2)on1	1.385
ethynyl	C#Cc1cc(C2CC2)on1	1.387
methylsulfonyl	CS(=O)(=O)c1cc(C2CC2)on1	1.392
acetoxy	CC(=O)Oc1cc(C2CC2)on1	1.393
hydroxymethyl	OCc1cc(C2CC2)on1	1.394
vinyl	C=Cc1cc(C2CC2)on1	1.395
tert-butyl	CC(C)(C)c1cc(C2CC2)on1	1.398
methyl	Cc1cc(C2CC2)on1	1.398
isopropyl	CC(C)c1cc(C2CC2)on1	1.399
cyclopropyl	c1c(C2CC2)noc1C1CC1	1.400
bromo	Brc1cc(C2CC2)on1	1.401
benzyl	c1ccc(Cc2cc(C3CC3)on2)cc1	1.401
ethyl	CCc1cc(C2CC2)on1	1.402
methoxy	COc1cc(C2CC2)on1	1.402
amino	Nc1cc(C2CC2)on1	1.404
methylthio	CSc1cc(C2CC2)on1	1.407